Bond dissociation enthalpies, calculated (isolated molecules, 298.15 K, some bonds left out, machine-learned potential, ±0.5 kcal/mol)

C=CS(=O)(=O)CCCC:

bond: radicals formed, bond dissociation enthalpy (kcal/mol)
- C-H: C=[C]S(=O)(=O)CCCC + [H], 111.2
- C-H: [CH]=CS(=O)(=O)CCCC + [H], 111.0
- C-H: [CH2]CCCS(=O)(=O)C=C + [H], 101.6
- C-H: C=CS(=O)(=O)[CH]CCC + [H], 99.9
- C-H: C=CS(=O)(=O)CC[CH]C + [H], 99.0
- C-H: C=CS(=O)(=O)C[CH]CC + [H], 97.8
- C-C: [CH2]S(=O)(=O)C=C + [CH2]CC, 92.7
- C-C: [CH2]CCS(=O)(=O)C=C + [CH3], 89.9
- C-C: [CH2]CS(=O)(=O)C=C + [CH2]C, 88.5
- C-S: [CH]=C + CCCC[S](=O)=O, 79.8
- C-S: C=C[S](=O)=O + [CH2]CCC, 72.4

CSC1C(=O)NC1OC(C)=O:

- C-H: CSC1[C](OC(C)=O)NC1=O + [H], 100.4
- C-H: [CH2]C(=O)OC1NC(=O)C1SC + [H], 99.1
- C-C: CSC1C(=O)NC1O[C]=O + [CH3], 96.1
- C-H: [CH2]SC1C(=O)NC1OC(C)=O + [H], 94.9
- C-O: CSC1[CH]NC1=O + CC([O])=O, 92.1
- C-H: CS[C]1C(=O)NC1OC(C)=O + [H], 90.1
- C-S: [CH3] + CC(=O)OC1NC(=O)C1[S], 74.8
- C-S: C[S] + CC(=O)OC1[CH]C(=O)N1, 74.7

COC(=O)CNCC(F)(F)F:

- C-F: COC(=O)CNC[C](F)F + [F], 127.7
- C-O: C[O] + O=[C]CNCC(F)(F)F, 100.3
- C-H: [CH2]OC(=O)CNCC(F)(F)F + [H], 99.8
- N-H: COC(=O)C[N]CC(F)(F)F + [H], 98.3
- C-C: [CH2]NCC(=O)OC + F[C](F)F, 92.4
- C-H: COC(=O)CN[CH]C(F)(F)F + [H], 91.8
- C-C: CO[C]=O + [CH2]NCC(F)(F)F, 86.5
- C-N: COC(=O)C[NH] + [CH2]C(F)(F)F, 84.6
- C-H: COC(=O)[CH]NCC(F)(F)F + [H], 81.1
- C-N: [CH2]C(=O)OC + [NH]CC(F)(F)F, 80.2

Cc1ccc2cccc(S(C)(=O)=O)c2c1:

- C-H: Cc1ccc2cc[c]c(S(C)(=O)=O)c2c1 + [H], 114.7
- C-H: Cc1ccc2c[c]cc(S(C)(=O)=O)c2c1 + [H], 113.4
- C-H: Cc1ccc2[c]ccc(S(C)(=O)=O)c2c1 + [H], 113.1
- C-H: Cc1c[c]c2cccc(S(C)(=O)=O)c2c1 + [H], 113.1
- C-H: Cc1[c]cc2cccc(S(C)(=O)=O)c2c1 + [H], 112.8
- C-H: Cc1[c]c2c(S(C)(=O)=O)cccc2cc1 + [H], 112.6
- C-H: [CH2]S(=O)(=O)c1cccc2ccc(C)cc12 + [H], 104.3
- C-C: [CH3] + CS(=O)(=O)c1cccc2cc[c]cc12, 104.1
- C-H: [CH2]c1ccc2cccc(S(C)(=O)=O)c2c1 + [H], 89.0
- C-S: Cc1ccc2ccc[c]c2c1 + C[S](=O)=O, 82.4
- C-S: Cc1ccc2cccc([S](=O)=O)c2c1 + [CH3], 72.0

CN(C)C(N)CCl:

- N-H: CN(C)C([NH])CCl + [H], 101.2
- C-H: CN(C)C(N)[CH]Cl + [H], 98.0
- C-H: [CH2]N(C)C(N)CCl + [H], 92.5
- C-Cl: [CH2]C(N)N(C)C + [Cl], 84.8
- C-C: CN(C)[CH]N + [CH2]Cl, 81.2
- C-N: [CH3] + C[N]C(N)CCl, 78.7
- C-N: CN(C)[CH]CCl + [NH2], 78.0
- C-N: C[N]C + N[CH]CCl, 71.6